# Enthalpies of isomers, computed (isolated molecules, 298.15 K, from a machine-learned potential, ±1 kJ/mol)

## C9H16N2O2S

| isomer | relative enthalpy (kJ/mol) |
| --- | --- |
| NC[C@H]1NCC[C@@H]2SC[C@H](C(=O)O)[C@@H]12 | 7 |
| NC[C@H]1NCC[C@H]2SC[C@H](C(=O)O)[C@H]12 | 5 |
| NC[C@H]1NCC[C@H]2SC[C@H](C(=O)O)[C@@H]12 | 2 |
| NC[C@H]1NCC[C@H]2SC[C@@H](C(=O)O)[C@@H]12 | 0 |

## C5H7NO2

| isomer | relative enthalpy (kJ/mol) |
| --- | --- |
| C=C/C=C(/C)[N+](=O)[O-] | 10 |
| C=C/C=C(\C)[N+](=O)[O-] | 0 |

## C17H28N2O3

| isomer | relative enthalpy (kJ/mol) |
| --- | --- |
| CNC[C@H]1CC[C@@H](OCc2ccccc2CO)[C@H](N)[C@H]1CO | 23 |
| CNC[C@H]1CC[C@H](OCc2ccccc2CO)[C@@H](N)[C@H]1CO | 10 |
| CNC[C@H]1CC[C@H](OCc2ccccc2CO)[C@@H](N)[C@@H]1CO | 10 |
| CNC[C@H]1CC[C@H](OCc2ccccc2CO)[C@H](N)[C@@H]1CO | 0 |